Bonds broken and formed, computed (gas phase, 298.15 K, bond dissociation enthalpies in kJ/mol, from a machine-learned potential, ±2 kJ/mol)

Cc1cocc1C(N)=O + ClCl (chlorine) -> Cc1c(C(N)=O)coc1Cl + Cl (hydrogen chloride)
Broken: C-H in Cc1cocc1C(N)=O 504, Cl-Cl in ClCl (chlorine) 242
Formed: C-Cl in Cc1c(C(N)=O)coc1Cl 427, H-Cl in Cl (hydrogen chloride) 431
ΔH = 746 - 858 = -112 kJ/mol